# Electron affinities of radicals (calculated, isolated molecules, 298.15 K, ±0.02 eV)

radical: anion | electron affinity (eV)
- [NH]C=CC1CC1: [NH-]C=CC1CC1 | 1.191
- COC(=O)[CH]N=[N+]=[N-]: COC(=O)[CH-]N=[N+]=[N-] | 1.672
- C[C](CCCO)C(N)=O: C[C-](CCCO)C(N)=O | 1.713
- CC(=N)O[CH]C#N: CC(=N)O[CH-]C#N | 1.761
- [CH2]S(=O)(=O)OC[N+](=O)[O-]: [CH2-]S(=O)(=O)OC[N+](=O)[O-] | 2.985
- CC(CCCO)C([NH])=O: CC(CCCO)C([NH-])=O | 3.357
- [O]B(O)c1nn[nH]n1: [O-]B(O)c1nn[nH]n1 | 3.463
- OB(O)C1=N[N]N=N1: OB(O)c1nn[n-]n1 | 4.032